# Conformers (calculated, gas phase, atoms numbered as in the SMILES, hydrogens last, machine-learned potential, ±0.4 kJ/mol)

## O=C(Cc1cnc2cccnc2n1)[C@@H]1CC[C@H]2CCC[C@@H]2N1

{"conformer": "1", "shape": "O1-C2-C3-C4 -117°; C2-C3-C4-C5 86°; O1-C2-C14-C15 -20°; C2 on C14 equatorial; C18 on C17 equatorial; C20 on C21 equatorial; hydrogen bond N22-H···N13 2.18 Å", "delta_e_kj_per_mol": 0.00}
{"conformer": "2", "shape": "O1-C2-C3-C4 87°; C2-C3-C4-C5 -123°; O1-C2-C14-C15 -44°; C2 on C14 equatorial; C18 on C17 equatorial; C20 on C21 equatorial; hydrogen bond N22-H···N13 2.19 Å", "delta_e_kj_per_mol": 0.47}
{"conformer": "3", "shape": "O1-C2-C3-C4 21°; C2-C3-C4-C5 -66°; O1-C2-C14-C15 139°; C2 on C14 equatorial; C18 on C17 equatorial; C20 on C21 equatorial", "delta_e_kj_per_mol": 6.42}
{"conformer": "4", "shape": "O1-C2-C3-C4 129°; C2-C3-C4-C5 116°; O1-C2-C14-C15 -80°; C2 on C14 equatorial; C18 on C17 equatorial; C20 on C21 equatorial", "delta_e_kj_per_mol": 6.95}
{"conformer": "5", "shape": "O1-C2-C3-C4 128°; C2-C3-C4-C5 -85°; O1-C2-C14-C15 102°; C2 on C14 equatorial; C18 on C17 equatorial; C20 on C21 equatorial", "delta_e_kj_per_mol": 7.39}

## O=C(Cc1cnc2cccnc2n1)[C@@H]1CC[C@H]2CCC[C@H]2N1

{"conformer": "1", "shape": "O1-C2-C3-C4 -120°; C2-C3-C4-C5 87°; O1-C2-C14-C15 -19°; C2 on C14 equatorial; C18 on C17 equatorial; C20 on C21 axial; hydrogen bond N22-H···N13 2.17 Å", "delta_e_kj_per_mol": 0.00}
{"conformer": "2", "shape": "O1-C2-C3-C4 84°; C2-C3-C4-C5 -127°; O1-C2-C14-C15 -39°; C2 on C14 equatorial; C18 on C17 equatorial; C20 on C21 axial; hydrogen bond N22-H···N13 2.19 Å", "delta_e_kj_per_mol": 1.13}
{"conformer": "3", "shape": "O1-C2-C3-C4 104°; C2-C3-C4-C5 -91°; O1-C2-C14-C15 93°; C2 on C14 equatorial; C18 on C17 equatorial; C20 on C21 axial", "delta_e_kj_per_mol": 2.35}
{"conformer": "4", "shape": "O1-C2-C3-C4 -127°; C2-C3-C4-C5 88°; O1-C2-C14-C15 80°; C2 on C14 equatorial; C18 on C17 equatorial; C20 on C21 axial", "delta_e_kj_per_mol": 3.57}
{"conformer": "5", "shape": "O1-C2-C3-C4 -43°; C2-C3-C4-C5 75°; O1-C2-C14-C15 100°; C2 on C14 equatorial; C18 on C17 equatorial; C20 on C21 axial", "delta_e_kj_per_mol": 3.95}

## O=C(Cc1cnc2cnnnc2c1)c1ccc2ncccc2c1

{"conformer": "1", "shape": "O1-C2-C3-C4 -7°; C2-C3-C4-C5 67°; O1-C2-C14-C15 4°", "delta_e_kj_per_mol": 0.00}
{"conformer": "2", "shape": "O1-C2-C3-C4 -99°; C2-C3-C4-C5 55°; O1-C2-C14-C15 0°", "delta_e_kj_per_mol": 0.50}
{"conformer": "3", "shape": "O1-C2-C3-C4 -103°; C2-C3-C4-C5 54°; O1-C2-C14-C15 -1°", "delta_e_kj_per_mol": 0.58}
{"conformer": "4", "shape": "O1-C2-C3-C4 -7°; C2-C3-C4-C5 67°; O1-C2-C14-C15 -174°", "delta_e_kj_per_mol": 0.83}

## O=C(Cc1cncc2ccccc12)O[C@@H]1C[C@@H]2CCN[C@@H]2C1

{"conformer": "1", "shape": "O1-C2-C3-C4 111°; C2-C3-C4-C5 107°; O1-C2-O14-C15 -2°; C2-O14-C15-C16 -165°", "delta_e_kj_per_mol": 0.00}
{"conformer": "2", "shape": "O1-C2-C3-C4 132°; C2-C3-C4-C5 114°; O1-C2-O14-C15 -1°; C2-O14-C15-C16 -163°", "delta_e_kj_per_mol": 0.24}
{"conformer": "3", "shape": "O1-C2-C3-C4 40°; C2-C3-C4-C5 -111°; O1-C2-O14-C15 2°; C2-O14-C15-C16 -161°", "delta_e_kj_per_mol": 0.46}
{"conformer": "4", "shape": "O1-C2-C3-C4 -120°; C2-C3-C4-C5 -112°; O1-C2-O14-C15 2°; C2-O14-C15-C16 -82°", "delta_e_kj_per_mol": 1.77}
{"conformer": "5", "shape": "O1-C2-C3-C4 137°; C2-C3-C4-C5 115°; O1-C2-O14-C15 -1°; C2-O14-C15-C16 -162°", "delta_e_kj_per_mol": 2.15}

## O=C(Cc1cncc2ccccc12)O[C@@H]1C[C@H]2CCN[C@@H]2C1

{"conformer": "1", "shape": "O1-C2-C3-C4 126°; C2-C3-C4-C5 115°; O1-C2-O14-C15 -5°; C2-O14-C15-C16 -76°", "delta_e_kj_per_mol": 0.00}
{"conformer": "2", "shape": "O1-C2-C3-C4 -117°; C2-C3-C4-C5 -113°; O1-C2-O14-C15 5°; C2-O14-C15-C16 -171°", "delta_e_kj_per_mol": 0.12}
{"conformer": "3", "shape": "O1-C2-C3-C4 119°; C2-C3-C4-C5 111°; O1-C2-O14-C15 -1°; C2-O14-C15-C16 -167°", "delta_e_kj_per_mol": 2.17}
{"conformer": "4", "shape": "O1-C2-C3-C4 113°; C2-C3-C4-C5 109°; O1-C2-O14-C15 -1°; C2-O14-C15-C16 -168°", "delta_e_kj_per_mol": 2.19}
{"conformer": "5", "shape": "O1-C2-C3-C4 63°; C2-C3-C4-C5 -108°; O1-C2-O14-C15 -5°; C2-O14-C15-C16 -77°", "delta_e_kj_per_mol": 2.28}

## O=C(Cc1cncc2ccccc12)O[C@@H]1C[C@H]2CCN[C@H]2C1

{"conformer": "1", "shape": "O1-C2-C3-C4 128°; C2-C3-C4-C5 116°; O1-C2-O14-C15 -4°; C2-O14-C15-C16 -76°", "delta_e_kj_per_mol": 0.00}
{"conformer": "2", "shape": "O1-C2-C3-C4 133°; C2-C3-C4-C5 113°; O1-C2-O14-C15 0°; C2-O14-C15-C16 -163°", "delta_e_kj_per_mol": 0.92}
{"conformer": "3", "shape": "O1-C2-C3-C4 -99°; C2-C3-C4-C5 90°; O1-C2-O14-C15 10°; C2-O14-C15-C16 -171°", "delta_e_kj_per_mol": 1.38}
{"conformer": "4", "shape": "O1-C2-C3-C4 -119°; C2-C3-C4-C5 -112°; O1-C2-O14-C15 3°; C2-O14-C15-C16 -170°", "delta_e_kj_per_mol": 1.38}
{"conformer": "5", "shape": "O1-C2-C3-C4 -42°; C2-C3-C4-C5 112°; O1-C2-O14-C15 -1°; C2-O14-C15-C16 -82°", "delta_e_kj_per_mol": 3.96}